## Conformers, computed (gas phase, atoms numbered as in the SMILES, hydrogens last, ±0.004 eV)

### CC(=O)[C@H]1C[C@H](S)C[C@@H]2CC[C@@H](S(C)(=O)=O)[C@]21[N+](=O)[O-]

conformer: shape | energy above the lowest (eV)
1: C1-C2-C4-C5 94°; C5-C6-S7-H28 -66°; C11-C12-S13-C14 53°; C12-C17-N18-O19 79°; C2 on C4 axial; S7 on C6 equatorial; C10 on C9 equatorial; C12 on C17 equatorial; N18 on C17 axial | 0.000
2: C1-C2-C4-C5 93°; C5-C6-S7-H28 175°; C11-C12-S13-C14 53°; C12-C17-N18-O19 -95°; C2 on C4 axial; S7 on C6 equatorial; C10 on C9 equatorial; C12 on C17 equatorial; N18 on C17 axial | 0.042
3: C1-C2-C4-C5 83°; C5-C6-S7-H28 -65°; C11-C12-S13-C14 38°; C12-C17-N18-O19 -102°; C2 on C4 axial; S7 on C6 equatorial; C10 on C9 equatorial; C12 on C17 equatorial; N18 on C17 axial | 0.050
4: C1-C2-C4-C5 103°; C5-C6-S7-H28 -65°; C11-C12-S13-C14 -64°; C12-C17-N18-O19 -86°; C2 on C4 axial; S7 on C6 equatorial; C10 on C9 equatorial; C12 on C17 equatorial; N18 on C17 axial | 0.080

### CC(=O)[C@H]1C[C@@H](S)C[C@H]2CC[C@H](S(C)(=O)=O)[C@]21[N+](=O)[O-]

1: C1-C2-C4-C5 24°; C5-C6-S7-H28 63°; C11-C12-S13-C14 -75°; C12-C17-N18-O19 -177°; C2 on C4 equatorial; S7 on C6 equatorial; C10 on C9 equatorial; C12 on C17 axial; N18 on C17 equatorial | 0.000
2: C1-C2-C4-C5 133°; C5-C6-S7-H28 61°; C11-C12-S13-C14 105°; C12-C17-N18-O19 156°; C2 on C4 equatorial; S7 on C6 equatorial; C10 on C9 equatorial; C12 on C17 axial; N18 on C17 equatorial | 0.009
3: C1-C2-C4-C5 133°; C5-C6-S7-H28 180°; C11-C12-S13-C14 105°; C12-C17-N18-O19 155°; C2 on C4 equatorial; S7 on C6 equatorial; C10 on C9 equatorial; C12 on C17 axial; N18 on C17 equatorial | 0.018
4: C1-C2-C4-C5 23°; C5-C6-S7-H28 -177°; C11-C12-S13-C14 -75°; C12-C17-N18-O19 -2°; C2 on C4 equatorial; S7 on C6 equatorial; C10 on C9 equatorial; C12 on C17 axial; N18 on C17 equatorial | 0.019

### c1coc(-c2cc[nH]n2)c1

1: O3-C4-C5-C6 0° | 0.000
2: O3-C4-C5-C6 -180° | 0.065